Computed conformers of C[C@@H]1CC[C@@H](C(C)(C)C)[C@H]2NCS[C@@H]21 (gas phase, atoms numbered as in the SMILES, hydrogens last, ±0.004 eV)

{"conformer": "1", "shape": "C4-C5-C6-C7 74°", "energy_above_the_lowest_ev": 0.000}
{"conformer": "2", "shape": "C4-C5-C6-C7 -38°; C1 on C2 axial; C6 on C5 axial; N11 on C10 equatorial; S13 on C14 equatorial", "energy_above_the_lowest_ev": 0.056}
{"conformer": "3", "shape": "C4-C5-C6-C7 73°", "energy_above_the_lowest_ev": 0.107}
{"conformer": "4", "shape": "C4-C5-C6-C7 61°", "energy_above_the_lowest_ev": 0.129}
{"conformer": "5", "shape": "C4-C5-C6-C7 -59°", "energy_above_the_lowest_ev": 0.293}